**Heats of reaction, computed (gas phase, 298.15 K, ±0.02 to 0.05 eV)**

reaction	type	ΔH (eV)
SC1CCCC(Br)C1 + ammonia, N = NC1CCCC(S)C1 + hydrogen bromide, Br	exchange of bromine for amino	0.223
SC1CCCC(Br)C1 = SC1CC=CCC1 + hydrogen bromide, Br	loss of hydrogen bromide	0.779
SC1CCCC(Br)C1 + chlorine, ClCl = SC1CCCC(Cl)(Br)C1 + hydrogen chloride, Cl	chlorination of a saturated carbon	-1.233
SC1CCCC(Br)C1 + hydrogen chloride, Cl = SC1CCCC(Cl)C1 + hydrogen bromide, Br	exchange of bromine for chlorine	0.083
SC1CCCC(Br)C1 + chlorine, ClCl = SC1CCCC(Br)C1Cl + hydrogen chloride, Cl	chlorination of a saturated carbon	-1.308
SC1CCCC(Br)C1 = SC1C=CCCC1 + hydrogen bromide, Br	loss of hydrogen bromide	0.790
SC1CCCC(Cl)C1 = SC1C=CCCC1 + hydrogen chloride, Cl	loss of hydrogen chloride	0.707
SC1CCCC(Cl)C1 + water, O = OC1CCCC(S)C1 + hydrogen chloride, Cl	exchange of chlorine for hydroxyl	0.245
SC1CCCC(Cl)C1 + chlorine, ClCl = SC1CCC(Cl)C(Cl)C1 + hydrogen chloride, Cl	chlorination of a saturated carbon	-1.329
SC1CCCC(Cl)C1 + chlorine, ClCl = SC1(Cl)CCCC(Cl)C1 + hydrogen chloride, Cl	chlorination of a saturated carbon	-1.294
SC1CCCC(Cl)C1 = SC1CC=CCC1 + hydrogen chloride, Cl	loss of hydrogen chloride	0.696
[N-]=[N+]=CC1CCCC(C=O)C1 + methane, C = diazomethane, C=[N+]=[N-] + CC1CCCC(C=O)C1	exchange of groups with methane	0.095
[N-]=[N+]=CC1CCCC(C=O)C1 + methane, C = formaldehyde, C=O + CC1CCCC(C=[N+]=[N-])C1	exchange of groups with methane	0.430
[N-]=[N+]=CC1CCCC(C=O)C1 + water, O = O=CC1CCCC(CO)C1 + nitrogen, N#N	exchange of diazo nitrogen for water	-2.490
[N-]=[N+]=CC1CCCC(C=O)C1 + chlorine, ClCl = [N-]=[N+]=CC1CC(C=O)CCC1Cl + hydrogen chloride, Cl	chlorination of a saturated carbon	-1.346
[N-]=[N+]=CC1CCCC(C=O)C1 + hydrogen peroxide, OO = [N-]=[N+]=CC1CCCC(C(=O)O)C1 + water, O	oxidation of the C(=O)-H group with hydrogen peroxide	-3.838
[N-]=[N+]=CC1CCCC(C=O)C1 + water, O = [N-]=[N+]=CC1CCCC(C(O)O)C1	hydration of the carbonyl group	-0.313
[N-]=[N+]=CC1CCCC(C=O)C1 + chlorine, ClCl = [N-]=[N+]=CC1CCCC(C=O)C1Cl + hydrogen chloride, Cl	chlorination of a saturated carbon	-1.325
[N-]=[N+]=CC1CCCC(C=O)C1 + methylamine, CN = CN=CC1CCCC(C=[N+]=[N-])C1 + water, O	imine formation with methylamine	-0.220
[N-]=[N+]=CC1CCCC([N+](=O)[O-])C1 + chlorine, ClCl = [N-]=[N+]=CC1(Cl)CCCC([N+](=O)[O-])C1 + hydrogen chloride, Cl	chlorination of a saturated carbon	-1.420
[N-]=[N+]=CC1CCCC([N+](=O)[O-])C1 + methane, C = diazomethane, C=[N+]=[N-] + CC1CCCC([N+](=O)[O-])C1	exchange of groups with methane	0.066
[N-]=[N+]=CC1CCCC([N+](=O)[O-])C1 + water, O = O=[N+]([O-])C1CCCC(CO)C1 + nitrogen, N#N	exchange of diazo nitrogen for water	-2.527
[N-]=[N+]=CC1CCCC([N+](=O)[O-])C1 + chlorine, ClCl = [N-]=[N+]=CC1CC(Cl)CC([N+](=O)[O-])C1 + hydrogen chloride, Cl	chlorination of a saturated carbon	-1.332
[N-]=[N+]=CC1CCCC([N+](=O)[O-])C1 + 3 hydrogen, [H][H] = [N-]=[N+]=CC1CCCC(N)C1 + 2 water, O	reduction of the nitro group with hydrogen	-4.472
[N-]=[N+]=CC1CCCC(c2ccccc2)C1 + chlorine, ClCl = [N-]=[N+]=CC1(Cl)CCCC(c2ccccc2)C1 + hydrogen chloride, Cl	chlorination of a saturated carbon	-1.469
[N-]=[N+]=CC1CCCC(c2ccccc2)C1 + chlorine, ClCl = [N-]=[N+]=CC1CCCC(c2ccc(Cl)cc2)C1 + hydrogen chloride, Cl	chlorination of the aromatic ring	-1.279
[N-]=[N+]=CC1CCCC(c2ccccc2)C1 + chlorine, ClCl = [N-]=[N+]=CC1CCCC(c2ccccc2Cl)C1 + hydrogen chloride, Cl	chlorination of the aromatic ring	-1.263
[N-]=[N+]=CC1CCCC(c2ccccc2)C1 + water, O = OCC1CCCC(c2ccccc2)C1 + nitrogen, N#N	exchange of diazo nitrogen for water	-2.486
[N-]=[N+]=CC1CCCC(c2ccccc2)C1 + nitric acid, O[N+](=O)[O-] = [N-]=[N+]=CC1CCCC(c2ccc([N+](=O)[O-])cc2)C1 + water, O	nitration of the aromatic ring with nitric acid	-1.347
[N-]=[N+]=CC1CCCC(c2ccccc2)C1 + nitric acid, O[N+](=O)[O-] = [N-]=[N+]=CC1CCCC(c2cccc([N+](=O)[O-])c2)C1 + water, O	nitration of the aromatic ring with nitric acid	-1.344
[N-]=[N+]=CC1CCCC(c2ccccc2)C1 + methane, C = diazomethane, C=[N+]=[N-] + CC1CCCC(c2ccccc2)C1	exchange of groups with methane	0.106
[N-]=[N+]=CC1CCCC(c2ccccc2)C1 + chlorine, ClCl = [N-]=[N+]=CC1CCCC(c2ccccc2)C1Cl + hydrogen chloride, Cl	chlorination of a saturated carbon	-1.327
[N-]=[N+]=CC1CCCCC1 + methane, C = diazomethane, C=[N+]=[N-] + methylcyclohexane, CC1CCCCC1	exchange of groups with methane	0.109
[N-]=[N+]=CC1CCCCC1 + water, O = hydroxymethylcyclohexane, OCC1CCCCC1 + nitrogen, N#N	exchange of diazo nitrogen for water	-2.482
[N-]=[N+]=CC1CCCCC1 + chlorine, ClCl = [N-]=[N+]=CC1(Cl)CCCCC1 + hydrogen chloride, Cl	chlorination of a saturated carbon	-1.469
[N-]=[N+]=CC1CCCCC1 + chlorine, ClCl = [N-]=[N+]=CC1CCCCC1Cl + hydrogen chloride, Cl	chlorination of a saturated carbon	-1.372
[N-]=[N+]=NC(=O)C1CCCC(Cc2ccccc2)C1 + nitric acid, O[N+](=O)[O-] = [N-]=[N+]=NC(=O)C1CCCC(Cc2ccccc2[N+](=O)[O-])C1 + water, O	nitration of the aromatic ring with nitric acid	-1.213
[N-]=[N+]=NC(=O)C1CCCC(Cc2ccccc2)C1 = O=C=NC1CCCC(Cc2ccccc2)C1 + nitrogen, N#N	rearrangement of the acyl azide to the isocyanate	-2.422
[N-]=[N+]=NC(=O)C1CCCC(Cc2ccccc2)C1 + chlorine, ClCl = [N-]=[N+]=NC(=O)C1CC(Cc2ccccc2)CCC1Cl + hydrogen chloride, Cl	chlorination of a saturated carbon	-1.337
[N-]=[N+]=NC(=O)C1CCCC(Cc2ccccc2)C1 + chlorine, ClCl = [N-]=[N+]=NC(=O)C1(Cl)CCCC(Cc2ccccc2)C1 + hydrogen chloride, Cl	chlorination of a saturated carbon	-1.266
[N-]=[N+]=NC(=O)C1CCCC(Cc2ccccc2)C1 + methane, C = CC1CCCC(Cc2ccccc2)C1 + [N-]=[N+]=NC=O	exchange of groups with methane	0.441
[N-]=[N+]=NC(=O)C1CCCC(Cc2ccccc2)C1 + chlorine, ClCl = [N-]=[N+]=NC(=O)C1CCCC(Cc2ccccc2Cl)C1 + hydrogen chloride, Cl	chlorination of the aromatic ring	-1.310
[N-]=[N+]=NC(=O)C1CCCC(Cc2ccccc2)C1 + nitric acid, O[N+](=O)[O-] = [N-]=[N+]=NC(=O)C1CCCC(Cc2cccc([N+](=O)[O-])c2)C1 + water, O	nitration of the aromatic ring with nitric acid	-1.332
[N-]=[N+]=NC(=O)C1CCCC(Cc2ccccc2)C1 + methane, C = CC1CCCC(C(=O)N=[N+]=[N-])C1 + toluene, Cc1ccccc1	exchange of groups with methane	0.143
[N-]=[N+]=NC(=O)C1CCCC([N+](=O)[O-])C1 + methane, C = CC1CCCC([N+](=O)[O-])C1 + [N-]=[N+]=NC=O	exchange of groups with methane	0.384
[N-]=[N+]=NC(=O)C1CCCC([N+](=O)[O-])C1 + chlorine, ClCl = [N-]=[N+]=NC(=O)C1CCC(Cl)C([N+](=O)[O-])C1 + hydrogen chloride, Cl	chlorination of a saturated carbon	-1.261
[N-]=[N+]=NC(=O)C1CCCC([N+](=O)[O-])C1 + hydrogen, [H][H] = NC(=O)C1CCCC([N+](=O)[O-])C1 + nitrogen, N#N	reduction of the azide with hydrogen	-3.613
[N-]=[N+]=NC(=O)C1CCCC([N+](=O)[O-])C1 = O=C=NC1CCCC([N+](=O)[O-])C1 + nitrogen, N#N	rearrangement of the acyl azide to the isocyanate	-2.396
[N-]=[N+]=NC(=O)C1CCCC([N+](=O)[O-])C1 + chlorine, ClCl = [N-]=[N+]=NC(=O)C1CCCC(Cl)([N+](=O)[O-])C1 + hydrogen chloride, Cl	chlorination of a saturated carbon	-1.173
[N-]=[N+]=NC(=O)C1CCCC([N+](=O)[O-])C1 + acetylene, C#C = O=C(C1CCCC([N+](=O)[O-])C1)n1ccnn1	addition of acetylene to the azide	-2.594
[N-]=[N+]=NC(=O)C1CCCC([N+](=O)[O-])C1 + 3 hydrogen, [H][H] = [N-]=[N+]=NC(=O)C1CCCC(N)C1 + 2 water, O	reduction of the nitro group with hydrogen	-4.483
[N-]=[N+]=NC(=O)C1CCCCC1 + acetylene, C#C = O=C(C1CCCCC1)n1ccnn1	addition of acetylene to the azide	-2.621
[N-]=[N+]=NC(=O)C1CCCCC1 + chlorine, ClCl = [N-]=[N+]=NC(=O)C1CCCC(Cl)C1 + hydrogen chloride, Cl	chlorination of a saturated carbon	-1.385
[N-]=[N+]=NC(=O)C1CCCCC1 = O=C=NC1CCCCC1 + nitrogen, N#N	rearrangement of the acyl azide to the isocyanate	-2.432
[N-]=[N+]=NC(=O)C1CCCCC1 + hydrogen, [H][H] = carbamoylcyclohexane, NC(=O)C1CCCCC1 + nitrogen, N#N	reduction of the azide with hydrogen	-3.570
[N-]=[N+]=NC(=O)C1CCCCC1 + chlorine, ClCl = [N-]=[N+]=NC(=O)C1CCC(Cl)CC1 + hydrogen chloride, Cl	chlorination of a saturated carbon	-1.381
[N-]=[N+]=NC(=O)C1CCCCC1 + methane, C = methylcyclohexane, CC1CCCCC1 + [N-]=[N+]=NC=O	exchange of groups with methane	0.439
[N-]=[N+]=NC1CCCC(Br)C1 + chlorine, ClCl = [N-]=[N+]=NC1(Cl)CCCC(Br)C1 + hydrogen chloride, Cl	chlorination of a saturated carbon	-1.407
[N-]=[N+]=NC1CCCC(Br)C1 = [N-]=[N+]=NC1CC=CCC1 + hydrogen bromide, Br	loss of hydrogen bromide	0.763
[N-]=[N+]=NC1CCCC(Br)C1 + hydrogen, [H][H] = NC1CCCC(Br)C1 + nitrogen, N#N	reduction of the azide with hydrogen	-3.301
[N-]=[N+]=NC1CCCC(Br)C1 = [N-]=[N+]=NC1C=CCCC1 + hydrogen bromide, Br	loss of hydrogen bromide	0.804
[N-]=[N+]=NC1CCCC(Br)C1 + acetylene, C#C = BrC1CCCC(n2ccnn2)C1	addition of acetylene to the azide	-2.868
[N-]=[N+]=NC1CCCC(Br)C1 + chlorine, ClCl = [N-]=[N+]=NC1CC(Cl)CC(Br)C1 + hydrogen chloride, Cl	chlorination of a saturated carbon	-1.319
[N-]=[N+]=NC1CCCC(Br)C1 + ammonia, N = [N-]=[N+]=NC1CCCC(N)C1 + hydrogen bromide, Br	exchange of bromine for amino	0.219
[N-]=[N+]=NC1CCCC(Br)C1 + hydrogen chloride, Cl = [N-]=[N+]=NC1CCCC(Cl)C1 + hydrogen bromide, Br	exchange of bromine for chlorine	0.098
[N-]=[N+]=NC1CCCC(C2CC2)C1 + hydrogen, [H][H] = NC1CCCC(C2CC2)C1 + nitrogen, N#N	reduction of the azide with hydrogen	-3.271
[N-]=[N+]=NC1CCCC(C2CC2)C1 + chlorine, ClCl = [N-]=[N+]=NC1CC(C2CC2)CCC1Cl + hydrogen chloride, Cl	chlorination of a saturated carbon	-1.345
[N-]=[N+]=NC1CCCC(C2CC2)C1 + hydrogen, [H][H] = CC(C)C1CCCC(N=[N+]=[N-])C1	opening of the three-membered ring with hydrogen	-1.544
[N-]=[N+]=NC1CCCC(C2CC2)C1 + chlorine, ClCl = [N-]=[N+]=NC1CCC(Cl)C(C2CC2)C1 + hydrogen chloride, Cl	chlorination of a saturated carbon	-1.283
[N-]=[N+]=NC1CCCC(C2CC2)C1 + acetylene, C#C = c1cn(C2CCCC(C3CC3)C2)nn1	addition of acetylene to the azide	-2.851
[N-]=[N+]=NC1CCCC(C2CC2)C1 + hydrogen, [H][H] = CCCC1CCCC(N=[N+]=[N-])C1	opening of the three-membered ring with hydrogen	-1.518
[N-]=[N+]=NC1CCCC(Cc2ccccc2)C1 + chlorine, ClCl = [N-]=[N+]=NC1CCCC(Cc2ccccc2Cl)C1 + hydrogen chloride, Cl	chlorination of the aromatic ring	-1.309
[N-]=[N+]=NC1CCCC(Cc2ccccc2)C1 + acetylene, C#C = c1ccc(CC2CCCC(n3ccnn3)C2)cc1	addition of acetylene to the azide	-2.854
[N-]=[N+]=NC1CCCC(Cc2ccccc2)C1 + methane, C = CC1CCCC(N=[N+]=[N-])C1 + toluene, Cc1ccccc1	exchange of groups with methane	0.147
[N-]=[N+]=NC1CCCC(Cc2ccccc2)C1 + chlorine, ClCl = [N-]=[N+]=NC1CCC(Cl)C(Cc2ccccc2)C1 + hydrogen chloride, Cl	chlorination of a saturated carbon	-1.390
[N-]=[N+]=NC1CCCC(Cc2ccccc2)C1 + chlorine, ClCl = [N-]=[N+]=NC1CCCC(Cc2ccc(Cl)cc2)C1 + hydrogen chloride, Cl	chlorination of the aromatic ring	-1.268
[N-]=[N+]=NC1CCCC(Cc2ccccc2)C1 + nitric acid, O[N+](=O)[O-] = [N-]=[N+]=NC1CCCC(Cc2cccc([N+](=O)[O-])c2)C1 + water, O	nitration of the aromatic ring with nitric acid	-1.329
[N-]=[N+]=NC1CCCC(Cc2ccccc2)C1 + nitric acid, O[N+](=O)[O-] = [N-]=[N+]=NC1CCCC(Cc2ccc([N+](=O)[O-])cc2)C1 + water, O	nitration of the aromatic ring with nitric acid	-1.328
[N-]=[N+]=NC1CCCC(Cc2ccccc2)C1 + hydrogen, [H][H] = NC1CCCC(Cc2ccccc2)C1 + nitrogen, N#N	reduction of the azide with hydrogen	-3.276